Relaxed molecules: calculated positions (nm); atoms in no particular order

H1: at (-0.0200, 0.0363, 0.2876)
H2: at (0.0830, 0.1417, 0.0862)
H3: at (0.1264, 0.0053, -0.1162)
F4: at (-0.1479, -0.1119, -0.2262)
C5: at (0.0701, 0.0334, 0.0911)
F6: at (-0.0247, 0.0417, -0.3112)
C7: at (0.0432, -0.0173, -0.0498)
O8: at (-0.0743, 0.0516, -0.0946)
C9: at (-0.1166, 0.0177, -0.2172)
C10: at (-0.0426, -0.0011, 0.1881)
H11: at (0.0250, -0.1247, -0.0490)
C12: at (0.1972, -0.0241, 0.1365)
N13: at (0.2964, -0.0719, 0.1715)
F14: at (-0.2242, 0.0888, -0.2447)
H15: at (-0.1354, 0.0437, 0.1537)
H16: at (-0.0557, -0.1091, 0.1941)

Bonds of each atom but hydrogen, with their lengths:
F4: C9 0.1336
C5: H2 0.1092, C7 0.1521, C10 0.1526, C12 0.1467
F6: C9 0.1336
C7: H3 0.1088, C5 0.1521, O8 0.1434, H11 0.1089
O8: C7 0.1434, C9 0.1340
C9: F4 0.1336, F6 0.1336, O8 0.1340, F14 0.1319
C10: H1 0.1087, C5 0.1526, H15 0.1086, H16 0.1090
C12: C5 0.1467, N13 0.1155
N13: C12 0.1155
F14: C9 0.1319

Triple bond: C12#N13

SMILES: C[C@@H](C#N)COC(F)(F)F

Atoms in the order of the SMILES: C10, C5, C12, N13, C7, O8, C9, F4, F6, F14


C1: at (-0.0638, -0.0018, 0.1264)
C2: at (-0.0147, 0.2411, 0.1212)
F3: at (-0.0644, 0.2556, 0.2448)
H4: at (0.1200, 0.0936, 0.1768)
H5: at (0.1150, -0.0049, -0.2211)
F6: at (0.0802, 0.3345, 0.1060)
H7: at (-0.1768, -0.1648, 0.0620)
C8: at (-0.0411, -0.1043, -0.1011)
C9: at (0.0653, -0.0016, -0.1248)
H10: at (0.1822, 0.1597, -0.0601)
H11: at (-0.0646, -0.3201, -0.1127)
H12: at (-0.1105, -0.0008, 0.2240)
H13: at (0.0547, -0.2546, -0.2251)
H14: at (-0.1210, -0.0880, -0.1743)
C15: at (0.1033, 0.0897, -0.0358)
H16: at (0.0932, -0.2672, -0.0531)
C17: at (-0.1003, -0.0925, 0.0359)
C18: at (0.0138, -0.2454, -0.1246)
C19: at (0.0418, 0.1017, 0.1006)
F20: at (-0.1127, 0.2699, 0.0354)

Bonds of each atom but hydrogen, with their lengths:
C1: H12 0.1082, C17 0.1332, C19 0.1501
C2: F3 0.1340, F6 0.1340, C19 0.1518, F20 0.1334
F3: C2 0.1340
F6: C2 0.1340
C8: C9 0.1498, H14 0.1096, C17 0.1497, C18 0.1532
C9: H5 0.1084, C8 0.1498, C15 0.1330
C15: C9 0.1330, H10 0.1082, C19 0.1501
C17: C1 0.1332, H7 0.1084, C8 0.1497
C18: C8 0.1532, H11 0.1089, H13 0.1089, H16 0.1090
C19: C1 0.1501, C2 0.1518, H4 0.1095, C15 0.1501
F20: C2 0.1334

Double bonds: C1=C17, C9=C15

SMILES: C[C@H]1C=C[C@H](C(F)(F)F)C=C1

Atoms in the order of the SMILES: C18, C8, C17, C1, C19, C2, F6, F3, F20, C15, C9